Calculated positions (Å), displacements from the relaxed shape (Å), forces (eV/Å, ±0.009) and work on the way back, half of force times distance (eV), distorted molecules. Atoms in the order of the SMILES, hydrogens last

C#CC[C@@H]1C[C@@H]1/C=C\c1ccc(OC)cc1:

atom x y z dx dy dz Fx Fy Fz work
C1 1.681 -3.020 -0.838 -0.042 -0.016 0.151 -2.657 -2.556 -21.881 1.576
C2 1.841 -2.933 0.221 -0.078 -0.112 0.035 3.134 2.834 18.923 -0.050
C3 2.165 -2.505 1.573 0.014 0.050 -0.033 -0.252 -2.251 1.093 0.076
C4 2.175 -1.092 1.829 0.056 -0.016 -0.083 -2.380 2.119 3.152 0.214
C5 1.759 -0.463 3.305 0.027 0.131 0.029 -0.042 -4.119 0.376 0.265
C6 0.814 -0.481 2.210 0.018 -0.114 0.095 -0.039 4.967 -5.113 0.526
C7 -0.459 -1.191 2.088 0.024 -0.086 0.023 -2.961 2.513 -3.620 0.185
C8 -1.622 -0.825 1.119 -0.130 0.046 -0.094 8.125 -2.196 4.928 0.810
C9 -1.504 0.032 0.052 -0.001 -0.067 -0.057 -1.229 5.212 -3.566 0.072
C10 -2.687 0.900 -0.167 -0.009 0.097 0.021 7.343 0.847 -5.806 0.053
C11 -2.674 1.901 -1.259 0.050 0.174 -0.043 8.886 -10.298 6.628 0.816
C12 -1.552 1.986 -1.989 0.037 0.026 0.006 -1.667 2.133 -1.441 0.007
O13 -1.915 2.923 -3.034 -0.187 0.036 -0.053 6.624 -2.931 -0.059 0.671
C14 -0.532 2.877 -3.734 0.064 -0.257 0.057 1.298 2.799 -1.970 0.374
C15 -0.329 1.323 -1.757 0.091 0.072 -0.018 2.431 0.871 -1.603 -0.156
C16 -0.309 0.395 -0.787 0.078 0.066 -0.093 -0.573 -5.123 4.617 0.406
H17 1.667 -3.185 -1.960 0.125 -0.008 0.061 -0.255 0.376 2.377 -0.055
H18 1.380 -2.849 2.243 -0.012 0.226 0.050 0.078 -0.727 0.056 0.081
H19 3.086 -2.956 1.907 -0.029 0.017 0.009 0.358 -0.429 -0.018 0.009
H20 2.868 -0.462 1.415 -0.005 0.038 0.023 1.341 1.310 -1.431 -0.005
H21 2.300 0.442 3.661 0.047 0.187 -0.031 -0.773 -1.111 -0.106 0.120
H22 1.381 -1.390 3.944 -0.049 -0.048 -0.053 1.632 2.320 -0.232 0.090
H23 0.732 0.570 1.629 -0.025 -0.068 -0.087 0.031 -2.123 1.371 -0.012
H24 -0.525 -1.844 2.893 0.106 0.029 0.078 -1.394 -1.478 1.149 0.051
H25 -2.476 -1.214 1.473 -0.069 0.220 0.119 -3.155 -1.260 0.587 -0.005
H26 -3.437 0.791 0.413 0.128 0.163 0.007 -5.289 -0.694 3.819 0.382
H27 -3.417 2.372 -1.383 0.211 0.096 0.055 -9.749 6.597 -2.147 0.771
H28 -0.752 3.676 -4.363 0.145 -0.220 0.138 -0.300 1.086 -2.107 0.287
H29 0.415 3.487 -3.249 0.173 -0.014 -0.054 -2.419 -2.218 0.088 0.196
H30 -0.097 2.015 -4.463 0.195 -0.219 -0.135 -1.766 1.331 2.429 0.482
H31 0.726 1.509 -2.282 0.263 0.116 0.062 -2.980 -0.294 0.973 0.379
H32 0.542 -0.400 -0.460 0.027 -0.157 0.067 -1.401 2.489 -1.464 0.263

Sum of the work: 8.879 eV. Energy above the relaxed shape: 9.004 eV

CC(C)(C)c1ccc(C(F)(F)F)cc1:

atom x y z dx dy dz Fx Fy Fz work
C1 -1.416 1.662 -1.393 0.064 -0.092 0.074 -4.881 3.290 -1.366 0.358
C2 -0.946 1.447 0.060 -0.035 -0.017 0.141 1.494 1.538 -5.569 0.432
C3 -2.109 1.434 0.915 -0.032 0.064 0.006 -1.721 -2.436 2.147 0.044
C4 0.044 2.611 0.224 0.042 -0.017 -0.095 -3.970 1.708 6.093 0.387
C5 -0.199 0.211 -0.074 -0.083 0.047 -0.029 4.230 -4.977 2.982 0.336
C6 0.048 -0.679 -1.171 -0.010 -0.035 -0.003 -2.415 2.669 -0.869 0.033
C7 0.768 -1.925 -1.054 -0.017 -0.096 0.045 -1.526 5.454 1.914 0.206
C8 1.422 -2.196 0.067 0.070 0.029 -0.036 -1.324 0.321 2.874 0.093
C9 2.147 -3.444 0.106 -0.029 0.029 -0.063 1.014 -3.313 0.500 0.078
F10 2.044 -4.094 1.326 -0.087 -0.053 -0.054 0.451 1.012 -1.359 0.010
F11 1.759 -4.456 -0.811 -0.013 -0.066 -0.095 0.626 2.275 1.278 0.140
F12 3.447 -3.166 -0.139 -0.023 0.062 -0.046 -0.385 -0.838 0.252 0.027
C13 1.223 -1.401 1.294 0.028 0.032 0.058 0.906 -1.654 -2.353 0.082
C14 0.549 -0.258 1.236 0.081 -0.002 0.080 -2.900 1.686 -2.798 0.231
H15 -2.296 0.959 -1.722 -0.131 -0.011 0.071 2.201 0.658 0.315 0.137
H16 -0.651 1.925 -2.185 0.041 0.068 0.028 -0.845 -0.818 1.019 0.031
H17 -2.172 2.700 -1.377 -0.135 0.010 0.060 2.270 -2.349 0.011 0.165
H18 -2.749 2.328 0.900 -0.090 0.035 0.010 0.218 -0.529 -0.240 0.020
H19 -2.645 0.422 0.801 0.093 -0.121 0.153 0.017 1.761 -0.690 0.159
H20 -1.809 1.210 1.925 -0.081 -0.003 -0.003 0.353 0.722 0.875 0.017
H21 0.858 2.661 -0.396 0.017 -0.055 -0.023 1.557 0.191 -1.732 -0.028
H22 0.393 2.546 1.337 -0.011 0.049 0.014 -0.017 0.138 -1.849 0.009
H23 -0.679 3.573 0.321 -0.120 0.010 0.020 2.051 -1.749 -0.865 0.140
H24 -0.484 -0.295 -2.211 -0.107 0.067 -0.097 1.615 -1.679 2.668 0.272
H25 0.822 -2.477 -1.857 -0.079 -0.033 0.123 0.366 -2.983 -3.935 0.207
H26 1.570 -1.740 2.231 -0.062 0.000 0.056 0.656 -0.483 0.667 0.002
H27 0.365 0.258 2.162 0.011 -0.087 0.114 -0.042 0.387 0.029 0.015

Sum of the work: 3.604 eV. Energy above the relaxed shape: 3.770 eV

N[C@@](O)(CCl)c1ccco1:

atom x y z dx dy dz Fx Fy Fz work
N1 0.190 -1.745 -0.952 0.012 0.014 -0.059 2.337 2.826 9.665 0.251
C2 0.138 -0.053 -0.905 -0.164 0.272 -0.034 15.659 -12.228 11.224 3.138
O3 1.817 0.110 -1.198 0.257 -0.054 0.107 -0.880 2.027 9.501 -0.340
C4 -0.767 0.161 -1.710 0.054 -0.128 -0.005 -11.364 7.589 -8.090 0.772
Cl5 -0.615 -0.397 -3.511 0.003 -0.281 -0.073 0.089 1.124 1.804 0.224
C6 0.322 0.180 0.623 0.192 0.044 0.080 -3.544 1.456 -6.578 0.571
C7 -0.252 -0.501 1.607 0.044 -0.004 -0.059 2.310 4.458 0.957 -0.014
C8 -0.151 0.467 2.617 0.133 -0.023 -0.086 1.872 4.350 -3.499 -0.225
C9 0.265 1.769 2.169 0.131 0.129 0.048 -2.173 -11.202 -4.752 0.979
O10 0.356 1.530 0.721 -0.033 0.085 -0.079 1.634 1.058 3.906 0.136
H11 1.118 -2.119 -0.387 0.126 0.049 0.065 -3.046 1.425 -2.247 0.230
H12 0.185 -2.059 -1.799 0.039 0.027 0.051 0.346 -2.126 -6.527 0.188
H13 1.572 0.055 -1.988 -0.023 0.006 0.273 -1.350 -0.838 -11.468 1.552
H14 -1.810 -0.081 -1.438 -0.026 0.019 -0.046 0.856 -0.778 0.118 0.021
H15 -0.858 1.299 -1.365 -0.067 -0.071 0.262 -0.299 -0.484 -2.731 0.331
H16 -0.503 -1.437 1.766 0.080 0.093 0.033 -1.079 -4.198 0.103 0.237
H17 -0.513 0.283 3.484 0.038 -0.077 -0.252 -1.776 -0.880 5.961 0.751
H18 0.277 2.580 2.654 -0.026 -0.055 0.166 0.408 6.419 2.652 -0.038

Sum of the work: 8.764 eV. Energy above the relaxed shape: 9.320 eV

CC(C)CC(=O)C[C@@H](O)C(F)F:

atom x y z dx dy dz Fx Fy Fz work
C1 -2.187 0.149 -1.477 0.000 0.000 0.000 -0.014 0.007 0.002 0.000
C2 -1.620 -0.939 -0.575 0.000 0.000 0.000 -0.011 0.001 0.019 0.000
C3 -2.612 -2.085 -0.422 0.000 0.000 0.000 0.029 -0.032 0.010 0.000
C4 -1.259 -0.384 0.813 0.000 0.000 0.000 -0.004 0.008 0.001 0.000
C5 -0.167 0.649 0.745 0.000 0.000 0.000 0.026 -0.096 0.001 0.000
O6 -0.408 1.842 0.786 0.000 0.000 0.000 0.083 0.099 0.046 0.000
C7 1.250 0.140 0.614 0.000 0.000 0.000 -0.057 0.035 0.059 0.000
C8 2.232 1.255 0.300 0.000 0.000 0.000 0.732 -0.700 -0.487 0.000
O9 2.394 2.173 1.324 0.088 -0.038 -0.006 -3.889 2.062 0.763 0.213
C10 3.636 0.724 0.123 0.000 0.000 0.000 -0.029 -0.285 -0.336 0.000
F11 3.998 -0.056 1.171 0.000 0.000 0.000 -0.007 0.000 0.003 0.000
F12 3.681 -0.059 -0.990 0.000 0.000 0.000 0.099 -0.104 -0.087 0.000
H13 -2.407 -0.253 -2.465 0.000 0.000 0.000 -0.005 -0.002 -0.007 0.000
H14 -3.114 0.543 -1.058 0.000 0.000 0.000 0.009 -0.001 0.002 0.000
H15 -1.499 0.984 -1.595 0.000 0.000 0.000 0.014 0.011 -0.007 0.000
H16 -0.711 -1.336 -1.034 0.000 0.000 0.000 0.015 -0.008 -0.007 0.000
H17 -2.203 -2.885 0.195 0.000 0.000 0.000 -0.010 0.015 -0.012 0.000
H18 -2.871 -2.503 -1.394 0.000 0.000 0.000 -0.005 -0.001 -0.008 0.000
H19 -3.532 -1.732 0.047 0.000 0.000 0.000 -0.013 0.013 0.009 0.000
H20 -0.928 -1.206 1.451 0.000 0.000 0.000 -0.003 0.007 -0.006 0.000
H21 -2.139 0.079 1.261 0.000 0.000 0.000 -0.004 -0.005 -0.001 0.000
H22 1.287 -0.637 -0.152 0.000 0.000 0.000 0.006 0.021 -0.001 0.000
H23 1.522 -0.337 1.559 0.000 0.000 0.000 0.002 0.008 -0.004 0.000
H24 1.956 1.726 -0.650 0.000 0.000 0.000 -0.042 0.076 0.033 0.000
H25 1.420 2.588 1.395 0.000 0.000 0.000 3.112 -1.131 0.011 0.000
H26 4.368 1.523 0.024 0.000 0.000 0.000 -0.033 0.003 0.007 0.000

Sum of the work: 0.213 eV. Energy above the relaxed shape: 0.235 eV